**Computed reaction enthalpies from bond strengths (gas phase, 298.15 K, bond dissociation enthalpies in kcal/mol, ±0.6 kcal/mol)**

O=C(O)c1nc(Cc2ccccc2)co1 + chloromethane (CCl) -> Cc1nc(Cc2ccccc2)co1 + O=C(O)Cl; broken C-C in O=C(O)c1nc(Cc2ccccc2)co1 107.4, C-Cl in chloromethane (CCl) 83.6; formed C-C in Cc1nc(Cc2ccccc2)co1 113.2, C-Cl in O=C(O)Cl 84.1; ΔH 191.0 - 197.3 = -6.3 kcal/mol

O=Cc1coc(C2CC2)n1 + chlorine (ClCl) -> chlorocyclopropane (ClC1CC1) + O=Cc1coc(Cl)n1; broken C-C in O=Cc1coc(C2CC2)n1 124.0, Cl-Cl in chlorine (ClCl) 57.8; formed C-Cl in chlorocyclopropane (ClC1CC1) 91.7, C-Cl in O=Cc1coc(Cl)n1 99.5; ΔH 181.8 - 191.2 = -9.4 kcal/mol